Bond dissociation enthalpy by substituent (calculated, isolated molecules, 298.15 K, ±2 kJ/mol)

{"substituent": "H", "molecule": "O=CCC(=O)c1ccccc1", "product": "O=CCC(=O)c1[c]cccc1 + [H]", "bond_dissociation_enthalpy_kj_per_mol": 469.4}
{"substituent": "aminomethyl", "molecule": "NCc1cccc(C(=O)CC=O)c1", "product": "NCc1cc[c]c(C(=O)CC=O)c1 + [H]", "bond_dissociation_enthalpy_kj_per_mol": 469.9}
{"substituent": "cyclopropyl", "molecule": "O=CCC(=O)c1cccc(C2CC2)c1", "product": "O=CCC(=O)c1[c]ccc(C2CC2)c1 + [H]", "bond_dissociation_enthalpy_kj_per_mol": 470.3}
{"substituent": "hydroxymethyl", "molecule": "O=CCC(=O)c1cccc(CO)c1", "product": "O=CCC(=O)c1[c]ccc(CO)c1 + [H]", "bond_dissociation_enthalpy_kj_per_mol": 470.5}
{"substituent": "methyl", "molecule": "Cc1cccc(C(=O)CC=O)c1", "product": "Cc1cc[c]c(C(=O)CC=O)c1 + [H]", "bond_dissociation_enthalpy_kj_per_mol": 470.5}
{"substituent": "ethyl", "molecule": "CCc1cccc(C(=O)CC=O)c1", "product": "CCc1cc[c]c(C(=O)CC=O)c1 + [H]", "bond_dissociation_enthalpy_kj_per_mol": 470.8}
{"substituent": "formyl", "molecule": "O=CCC(=O)c1cccc(C=O)c1", "product": "O=CCC(=O)c1[c]ccc(C=O)c1 + [H]", "bond_dissociation_enthalpy_kj_per_mol": 471.0}
{"substituent": "carboxy", "molecule": "O=CCC(=O)c1cccc(C(=O)O)c1", "product": "O=CCC(=O)c1[c]ccc(C(=O)O)c1 + [H]", "bond_dissociation_enthalpy_kj_per_mol": 471.1}
{"substituent": "methoxycarbonyl", "molecule": "COC(=O)c1cccc(C(=O)CC=O)c1", "product": "COC(=O)c1cc[c]c(C(=O)CC=O)c1 + [H]", "bond_dissociation_enthalpy_kj_per_mol": 471.2}
{"substituent": "ethynyl", "molecule": "C#Cc1cccc(C(=O)CC=O)c1", "product": "C#Cc1cc[c]c(C(=O)CC=O)c1 + [H]", "bond_dissociation_enthalpy_kj_per_mol": 471.3}
{"substituent": "isopropyl", "molecule": "CC(C)c1cccc(C(=O)CC=O)c1", "product": "CC(C)c1cc[c]c(C(=O)CC=O)c1 + [H]", "bond_dissociation_enthalpy_kj_per_mol": 471.6}
{"substituent": "acetyl", "molecule": "CC(=O)c1cccc(C(=O)CC=O)c1", "product": "CC(=O)c1cc[c]c(C(=O)CC=O)c1 + [H]", "bond_dissociation_enthalpy_kj_per_mol": 471.7}
{"substituent": "tert-butyl", "molecule": "CC(C)(C)c1cccc(C(=O)CC=O)c1", "product": "CC(C)(C)c1cc[c]c(C(=O)CC=O)c1 + [H]", "bond_dissociation_enthalpy_kj_per_mol": 471.8}
{"substituent": "trifluoromethyl", "molecule": "O=CCC(=O)c1cccc(C(F)(F)F)c1", "product": "O=CCC(=O)c1[c]ccc(C(F)(F)F)c1 + [H]", "bond_dissociation_enthalpy_kj_per_mol": 471.9}
{"substituent": "benzyl", "molecule": "O=CCC(=O)c1cccc(Cc2ccccc2)c1", "product": "O=CCC(=O)c1[c]ccc(Cc2ccccc2)c1 + [H]", "bond_dissociation_enthalpy_kj_per_mol": 472.1}
{"substituent": "acetamido", "molecule": "CC(=O)Nc1cccc(C(=O)CC=O)c1", "product": "CC(=O)Nc1cc[c]c(C(=O)CC=O)c1 + [H]", "bond_dissociation_enthalpy_kj_per_mol": 472.3}
{"substituent": "mercapto", "molecule": "O=CCC(=O)c1cccc(S)c1", "product": "O=CCC(=O)c1[c]ccc(S)c1 + [H]", "bond_dissociation_enthalpy_kj_per_mol": 472.7}
{"substituent": "phenyl", "molecule": "O=CCC(=O)c1cccc(-c2ccccc2)c1", "product": "O=CCC(=O)c1[c]ccc(-c2ccccc2)c1 + [H]", "bond_dissociation_enthalpy_kj_per_mol": 472.7}
{"substituent": "vinyl", "molecule": "C=Cc1cccc(C(=O)CC=O)c1", "product": "C=Cc1cc[c]c(C(=O)CC=O)c1 + [H]", "bond_dissociation_enthalpy_kj_per_mol": 472.7}
{"substituent": "bromo", "molecule": "O=CCC(=O)c1cccc(Br)c1", "product": "O=CCC(=O)c1[c]ccc(Br)c1 + [H]", "bond_dissociation_enthalpy_kj_per_mol": 472.8}
{"substituent": "cyano", "molecule": "N#Cc1cccc(C(=O)CC=O)c1", "product": "N#Cc1cc[c]c(C(=O)CC=O)c1 + [H]", "bond_dissociation_enthalpy_kj_per_mol": 472.9}
{"substituent": "amino", "molecule": "Nc1cccc(C(=O)CC=O)c1", "product": "Nc1cc[c]c(C(=O)CC=O)c1 + [H]", "bond_dissociation_enthalpy_kj_per_mol": 473.2}
{"substituent": "methoxy", "molecule": "COc1cccc(C(=O)CC=O)c1", "product": "COc1cc[c]c(C(=O)CC=O)c1 + [H]", "bond_dissociation_enthalpy_kj_per_mol": 473.3}
{"substituent": "methylthio", "molecule": "CSc1cccc(C(=O)CC=O)c1", "product": "CSc1cc[c]c(C(=O)CC=O)c1 + [H]", "bond_dissociation_enthalpy_kj_per_mol": 473.3}
{"substituent": "acetoxy", "molecule": "CC(=O)Oc1cccc(C(=O)CC=O)c1", "product": "CC(=O)Oc1cc[c]c(C(=O)CC=O)c1 + [H]", "bond_dissociation_enthalpy_kj_per_mol": 473.4}
{"substituent": "chloro", "molecule": "O=CCC(=O)c1cccc(Cl)c1", "product": "O=CCC(=O)c1[c]ccc(Cl)c1 + [H]", "bond_dissociation_enthalpy_kj_per_mol": 473.7}
{"substituent": "hydroxy", "molecule": "O=CCC(=O)c1cccc(O)c1", "product": "O=CCC(=O)c1[c]ccc(O)c1 + [H]", "bond_dissociation_enthalpy_kj_per_mol": 473.8}
{"substituent": "dimethylamino", "molecule": "CN(C)c1cccc(C(=O)CC=O)c1", "product": "CN(C)c1cc[c]c(C(=O)CC=O)c1 + [H]", "bond_dissociation_enthalpy_kj_per_mol": 474.0}
{"substituent": "nitro", "molecule": "O=CCC(=O)c1cccc([N+](=O)[O-])c1", "product": "O=CCC(=O)c1[c]ccc([N+](=O)[O-])c1 + [H]", "bond_dissociation_enthalpy_kj_per_mol": 474.0}
{"substituent": "fluoro", "molecule": "O=CCC(=O)c1cccc(F)c1", "product": "O=CCC(=O)c1[c]ccc(F)c1 + [H]", "bond_dissociation_enthalpy_kj_per_mol": 474.1}
{"substituent": "carbamoyl", "molecule": "NC(=O)c1cccc(C(=O)CC=O)c1", "product": "NC(=O)c1cc[c]c(C(=O)CC=O)c1 + [H]", "bond_dissociation_enthalpy_kj_per_mol": 474.8}
{"substituent": "methylsulfonyl", "molecule": "CS(=O)(=O)c1cccc(C(=O)CC=O)c1", "product": "CS(=O)(=O)c1cc[c]c(C(=O)CC=O)c1 + [H]", "bond_dissociation_enthalpy_kj_per_mol": 475.2}

{"substituent": "formyl", "molecule": "NC(C=O)C(=O)OCS", "product": "N[CH]C=O + O=[C]OCS", "bond_dissociation_enthalpy_kj_per_mol": 283.5}
{"substituent": "carboxy", "molecule": "NC(C(=O)O)C(=O)OCS", "product": "N[CH]C(=O)O + O=[C]OCS", "bond_dissociation_enthalpy_kj_per_mol": 296.5}
{"substituent": "vinyl", "molecule": "C=CC(N)C(=O)OCS", "product": "C=C[CH]N + O=[C]OCS", "bond_dissociation_enthalpy_kj_per_mol": 299.7}
{"substituent": "methoxycarbonyl", "molecule": "COC(=O)C(N)C(=O)OCS", "product": "COC(=O)[CH]N + O=[C]OCS", "bond_dissociation_enthalpy_kj_per_mol": 301.6}
{"substituent": "ethynyl", "molecule": "C#CC(N)C(=O)OCS", "product": "C#C[CH]N + O=[C]OCS", "bond_dissociation_enthalpy_kj_per_mol": 305.8}
{"substituent": "cyano", "molecule": "N#CC(N)C(=O)OCS", "product": "N#C[CH]N + O=[C]OCS", "bond_dissociation_enthalpy_kj_per_mol": 306.7}
{"substituent": "nitro", "molecule": "NC(C(=O)OCS)[N+](=O)[O-]", "product": "N[CH][N+](=O)[O-] + O=[C]OCS", "bond_dissociation_enthalpy_kj_per_mol": 308.8}
{"substituent": "phenyl", "molecule": "NC(C(=O)OCS)c1ccccc1", "product": "N[CH]c1ccccc1 + O=[C]OCS", "bond_dissociation_enthalpy_kj_per_mol": 312.0}
{"substituent": "carbamoyl", "molecule": "NC(=O)C(N)C(=O)OCS", "product": "N[CH]C(N)=O + O=[C]OCS", "bond_dissociation_enthalpy_kj_per_mol": 317.7}
{"substituent": "methylsulfonyl", "molecule": "CS(=O)(=O)C(N)C(=O)OCS", "product": "CS(=O)(=O)[CH]N + O=[C]OCS", "bond_dissociation_enthalpy_kj_per_mol": 341.7}
{"substituent": "trifluoromethyl", "molecule": "NC(C(=O)OCS)C(F)(F)F", "product": "N[CH]C(F)(F)F + O=[C]OCS", "bond_dissociation_enthalpy_kj_per_mol": 345.7}
{"substituent": "mercapto", "molecule": "NC(S)C(=O)OCS", "product": "N[CH]S + O=[C]OCS", "bond_dissociation_enthalpy_kj_per_mol": 345.8}
{"substituent": "methylthio", "molecule": "CSC(N)C(=O)OCS", "product": "CS[CH]N + O=[C]OCS", "bond_dissociation_enthalpy_kj_per_mol": 346.4}
{"substituent": "dimethylamino", "molecule": "CN(C)C(N)C(=O)OCS", "product": "CN(C)[CH]N + O=[C]OCS", "bond_dissociation_enthalpy_kj_per_mol": 355.3}
{"substituent": "amino", "molecule": "NC(N)C(=O)OCS", "product": "N[CH]N + O=[C]OCS", "bond_dissociation_enthalpy_kj_per_mol": 361.2}
{"substituent": "cyclopropyl", "molecule": "NC(C(=O)OCS)C1CC1", "product": "N[CH]C1CC1 + O=[C]OCS", "bond_dissociation_enthalpy_kj_per_mol": 361.4}
{"substituent": "aminomethyl", "molecule": "NCC(N)C(=O)OCS", "product": "N[CH]CN + O=[C]OCS", "bond_dissociation_enthalpy_kj_per_mol": 361.7}
{"substituent": "acetamido", "molecule": "CC(=O)NC(N)C(=O)OCS", "product": "CC(=O)N[CH]N + O=[C]OCS", "bond_dissociation_enthalpy_kj_per_mol": 363.1}
{"substituent": "methoxy", "molecule": "COC(N)C(=O)OCS", "product": "CO[CH]N + O=[C]OCS", "bond_dissociation_enthalpy_kj_per_mol": 363.7}
{"substituent": "benzyl", "molecule": "NC(Cc1ccccc1)C(=O)OCS", "product": "N[CH]Cc1ccccc1 + O=[C]OCS", "bond_dissociation_enthalpy_kj_per_mol": 363.9}
{"substituent": "methyl", "molecule": "CC(N)C(=O)OCS", "product": "C[CH]N + O=[C]OCS", "bond_dissociation_enthalpy_kj_per_mol": 364.6}
{"substituent": "tert-butyl", "molecule": "CC(C)(C)C(N)C(=O)OCS", "product": "CC(C)(C)[CH]N + O=[C]OCS", "bond_dissociation_enthalpy_kj_per_mol": 364.7}
{"substituent": "chloro", "molecule": "NC(Cl)C(=O)OCS", "product": "N[CH]Cl + O=[C]OCS", "bond_dissociation_enthalpy_kj_per_mol": 365.0}
{"substituent": "H", "molecule": "NCC(=O)OCS", "product": "[CH2]N + O=[C]OCS", "bond_dissociation_enthalpy_kj_per_mol": 366.2}
{"substituent": "isopropyl", "molecule": "CC(C)C(N)C(=O)OCS", "product": "CC(C)[CH]N + O=[C]OCS", "bond_dissociation_enthalpy_kj_per_mol": 367.0}
{"substituent": "ethyl", "molecule": "CCC(N)C(=O)OCS", "product": "CC[CH]N + O=[C]OCS", "bond_dissociation_enthalpy_kj_per_mol": 367.2}
{"substituent": "acetoxy", "molecule": "CC(=O)OC(N)C(=O)OCS", "product": "CC(=O)O[CH]N + O=[C]OCS", "bond_dissociation_enthalpy_kj_per_mol": 368.6}
{"substituent": "hydroxymethyl", "molecule": "NC(CO)C(=O)OCS", "product": "N[CH]CO + O=[C]OCS", "bond_dissociation_enthalpy_kj_per_mol": 370.6}
{"substituent": "hydroxy", "molecule": "NC(O)C(=O)OCS", "product": "N[CH]O + O=[C]OCS", "bond_dissociation_enthalpy_kj_per_mol": 370.8}
{"substituent": "bromo", "molecule": "NC(Br)C(=O)OCS", "product": "N[CH]Br + O=[C]OCS", "bond_dissociation_enthalpy_kj_per_mol": 372.9}
{"substituent": "fluoro", "molecule": "NC(F)C(=O)OCS", "product": "N[CH]F + O=[C]OCS", "bond_dissociation_enthalpy_kj_per_mol": 377.8}